# Conformers, calculated (gas phase, atoms numbered as in the SMILES, hydrogens last, machine-learned potential, ±0.4 kJ/mol)

## N#Cc1ccc(-c2ccc(CN)cc2)cc1

{"conformer": "1", "shape": "C5-C6-C7-C8 143°; C9-C10-C11-N12 44°; C10-C11-N12-H23 -175°", "relative_energy_kj_per_mol": 0.00}
{"conformer": "2", "shape": "C5-C6-C7-C8 38°; C9-C10-C11-N12 -87°; C10-C11-N12-H23 58°", "relative_energy_kj_per_mol": 1.05}

## CN(/C=C/C(N)=O)Cc1ccc([N+](=O)[O-])cc1

{"conformer": "1", "shape": "C1-N2-C3-C4 6°; C3-C4-C5-N6 -180°; C4-C5-N6-H23 170°; C1-N2-C8-C9 62°; N2-C8-C9-C10 49°", "relative_energy_kj_per_mol": 0.00}
{"conformer": "2", "shape": "C1-N2-C3-C4 6°; C3-C4-C5-N6 -180°; C4-C5-N6-H23 -14°; C1-N2-C8-C9 62°; N2-C8-C9-C10 47°", "relative_energy_kj_per_mol": 0.11}
{"conformer": "3", "shape": "C1-N2-C3-C4 6°; C3-C4-C5-N6 179°; C4-C5-N6-H23 172°; C1-N2-C8-C9 62°; N2-C8-C9-C10 -116°", "relative_energy_kj_per_mol": 0.23}
{"conformer": "4", "shape": "C1-N2-C3-C4 -168°; C3-C4-C5-N6 -179°; C4-C5-N6-H23 17°; C1-N2-C8-C9 83°; N2-C8-C9-C10 -166°", "relative_energy_kj_per_mol": 2.92}
{"conformer": "5", "shape": "C1-N2-C3-C4 -168°; C3-C4-C5-N6 -178°; C4-C5-N6-H23 -14°; C1-N2-C8-C9 87°; N2-C8-C9-C10 -173°", "relative_energy_kj_per_mol": 3.16}